Electron affinities of radicals (computed, isolated molecules, 298.15 K, ±0.5 kcal/mol)

radical	anion	electron affinity (kcal/mol)
CNc1nonc1N[NH]	CNc1nonc1N[NH-]	30.3
c1cc2c(cn1)CC[N]C1CCCCCCC21	c1cc2c(cn1)CC[N-]C1CCCCCCC21	31.6
[CH2]C(=O)NC1CCC(C(C)C)CC1	[CH2-]C(=O)NC1CCC(C(C)C)CC1	34.2
CNc1nonc1[N]N	CNc1nonc1[N-]N	36.7
CO[CH]C(=O)Nc1cccc(C=O)c1	CO[CH-]C(=O)Nc1cccc(C=O)c1	39.6
C[N]c1nonc1NN	C[N-]c1nonc1NN	52.6
CS(=O)(=O)[CH]CC[N+](=O)[O-]	CS(=O)(=O)[CH-]CC[N+](=O)[O-]	58.3
[CH2]S(=O)(=O)CCC[N+](=O)[O-]	[CH2-]S(=O)(=O)CCC[N+](=O)[O-]	61.4
CC(=O)[N]C1CCC(C(C)C)CC1	CC(=O)[N-]C1CCC(C(C)C)CC1	62.6
COCC(=O)[N]c1cccc(C=O)c1	COCC(=O)[N-]c1cccc(C=O)c1	76.1